Deprotonation enthalpies (calculated, gas phase, 298.15 K, ±0.02 eV)

NNc1cnccc1O

| ion formed | atom | deprotonation enthalpy (eV) |
| --- | --- | --- |
| NNc1cnccc1[O-] | O | 14.629 |
| N[N-]c1cnccc1O | N | 15.260 |

CNC(=O)COO

| ion formed | atom | deprotonation enthalpy (eV) |
| --- | --- | --- |
| C[N-]C(=O)COO | N | 14.995 |
| CNC(=O)CO[O-] | O | 15.147 |

C#CC=C=CC1CO1

| ion formed | atom | deprotonation enthalpy (eV) |
| --- | --- | --- |
| [C-]#CC=C=CC1CO1 | C | 16.016 |

C1NC2CCSCC2O1

| ion formed | atom | deprotonation enthalpy (eV) |
| --- | --- | --- |
| C1[N-]C2CCSCC2O1 | N | 16.168 |